Bond strengths (computed, isolated molecules, 298.15 K, machine-learned potential, ±0.5 kcal/mol)

NC(=O)C1CCC(=O)O1

| bond | radicals formed | bond dissociation enthalpy (kcal/mol) |
| --- | --- | --- |
| N-H | [NH]C(=O)C1CCC(=O)O1 + [H] | 116.4 |
| C-N | [NH2] + O=[C]C1CCC(=O)O1 | 103.3 |
| C-H | NC(=O)C1[CH]CC(=O)O1 + [H] | 99.2 |
| C-H | NC(=O)C1C[CH]C(=O)O1 + [H] | 95.0 |
| C-H | NC(=O)[C]1CCC(=O)O1 + [H] | 90.3 |
| C-C | N[C]=O + O=C1CC[CH]O1 | 86.5 |

CC(=O)CCCO

| bond | radicals formed | bond dissociation enthalpy (kcal/mol) |
| --- | --- | --- |
| O-H | CC(=O)CCC[O] + [H] | 105.1 |
| C-H | CC(=O)C[CH]CO + [H] | 99.1 |
| C-H | [CH2]C(=O)CCCO + [H] | 97.5 |
| C-O | [CH2]CCC(C)=O + [OH] | 95.7 |
| C-H | CC(=O)CC[CH]O + [H] | 92.8 |
| C-H | CC(=O)[CH]CCO + [H] | 91.8 |
| C-C | [CH2]CC(C)=O + [CH2]O | 88.0 |
| C-C | [CH2]C(C)=O + [CH2]CO | 85.8 |
| C-C | C[C]=O + [CH2]CCO | 85.4 |
| C-C | [CH3] + O=[C]CCCO | 85.4 |

O=C(O)CNB(O)O

| bond | radicals formed | bond dissociation enthalpy (kcal/mol) |
| --- | --- | --- |
| B-O | O=C(O)CN[B]O + [OH] | 145.3 |
| B-N | [NH]CC(=O)O + O[B]O | 124.4 |
| O-H | [O]B(O)NCC(=O)O + [H] | 117.7 |
| O-H | [O]C(=O)CNB(O)O + [H] | 111.7 |
| C-O | O=[C]CNB(O)O + [OH] | 110.5 |
| N-H | O=C(O)C[N]B(O)O + [H] | 110.3 |
| C-N | [CH2]C(=O)O + [NH]B(O)O | 92.9 |
| C-C | O=[C]O + [CH2]NB(O)O | 85.6 |
| C-H | O=C(O)[CH]NB(O)O + [H] | 80.9 |

SC1=CC1

| bond | radicals formed | bond dissociation enthalpy (kcal/mol) |
| --- | --- | --- |
| C-H | SC1=[C]C1 + [H] | 110.2 |
| C-H | SC1=C[CH]1 + [H] | 98.4 |
| C-S | [SH] + [C]1=CC1 | 87.3 |
| S-H | [S]C1=CC1 + [H] | 79.6 |

C#CC=C=CC(F)(F)F

| bond | radicals formed | bond dissociation enthalpy (kcal/mol) |
| --- | --- | --- |
| C-H | [C]#CC=C=CC(F)(F)F + [H] | 132.2 |
| C-F | C#CC=C=C[C](F)F + [F] | 118.8 |
| C-C | [C]#C + [CH]=C=CC(F)(F)F | 115.5 |
| C-H | C#CC=C=[C]C(F)(F)F + [H] | 89.7 |
| C-H | C#C[C]=C=CC(F)(F)F + [H] | 83.9 |
| C-C | [CH]=C=CC#C + F[C](F)F | 81.0 |